Calculated bonds broken and formed (gas phase, 298.15 K, bond dissociation enthalpies in kcal/mol, machine-learned potential, ±0.6 kcal/mol)

N#Cc1ccc(C2C=COC=C2)cc1 + CCl (chloromethane) → CC#N (acetonitrile) + Clc1ccc(C2C=COC=C2)cc1; broken C-C in N#Cc1ccc(C2C=COC=C2)cc1 134.2, C-Cl in CCl (chloromethane) 83.6; formed C-C in CC#N (acetonitrile) 122.3, C-Cl in Clc1ccc(C2C=COC=C2)cc1 97.2; ΔH 217.8 - 219.5 = -1.7 kcal/mol